**Electron affinities of radicals (computed, isolated molecules, 298.15 K, from a machine-learned potential, ±0.5 kcal/mol)**

| radical | anion | electron affinity (kcal/mol) |
| --- | --- | --- |
| CP(C)C[CH]C#N | CP(C)C[CH-]C#N | 36.8 |
| [CH2]S(=O)(=O)C(C#N)CC(=O)O | [CH2-]S(=O)(=O)C(C#N)CC(=O)O | 73.9 |
| CS(=O)(=O)[C](C#N)CC(=O)O | CS(=O)(=O)[C-](C#N)CC(=O)O | 80.2 |
| CS(=O)(=O)C(C#N)[CH]C(=O)O | CS(=O)(=O)C(C#N)[CH-]C(=O)O | 70.6 |
| CS(=O)(=O)C(C#N)CC([O])=O | CS(=O)(=O)C(C#N)CC(=O)[O-] | 103.7 |
| [CH2]S(=O)(=O)C(C#N)CC=O | [CH2-]S(=O)(=O)C(C#N)CC=O | 71.1 |
| CS(=O)(=O)[C](C#N)CC=O | CS(=O)(=O)[C-](C#N)CC=O | 74.7 |
| CS(=O)(=O)C(C#N)[CH]C=O | CS(=O)(=O)C(C#N)[CH-]C=O | 75.5 |
| [CH2]S(=O)(=O)CC(C#N)C1CCC1 | [CH2-]S(=O)(=O)CC(C#N)C1CCC1 | 59.7 |
| CS(=O)(=O)[CH]C(C#N)C1CCC1 | CS(=O)(=O)[CH-]C(C#N)C1CCC1 | 61.0 |
| CS(=O)(=O)C[C](C#N)C1CCC1 | CS(=O)(=O)C[C-](C#N)C1CCC1 | 51.1 |
| [CH2]S(=O)(=O)CC(C#N)c1cccs1 | [CH2-]S(=O)(=O)CC(C#N)c1cccs1 | 61.9 |
| CS(=O)(=O)[CH]C(C#N)c1cccs1 | CS(=O)(=O)[CH-]C(C#N)c1cccs1 | 64.4 |
| CS(=O)(=O)C[C](C#N)c1cccs1 | CS(=O)(=O)C[C-](C#N)c1cccs1 | 56.2 |
| [CH2]S(=O)CC(C#N)c1ccc(N)cc1 | [CH2-]S(=O)CC(C#N)c1ccc(N)cc1 | 51.0 |
| CS(=O)[CH]C(C#N)c1ccc(N)cc1 | CS(=O)[CH-]C(C#N)c1ccc(N)cc1 | 51.0 |
| CS(=O)C[C](C#N)c1ccc(N)cc1 | CS(=O)C[C-](C#N)c1ccc(N)cc1 | 46.3 |
| CS(=O)CC(C#N)c1ccc([NH])cc1 | CS(=O)CC(C#N)c1ccc([NH-])cc1 | 53.0 |
| C[Si](C)(C)C[C](C#N)c1ccc(C#N)cc1 | C[Si](C)(C)C[C-](C#N)c1ccc(C#N)cc1 | 57.0 |
| Cc1ccc([C](C#N)CC(C)C)cc1 | Cc1ccc([C-](C#N)CC(C)C)cc1 | 41.9 |